One bond to hydrogen stretched or pressed: calculated positions (Å) and forces (eV/Å, ±0.009); atoms in the order of the SMILES, hydrogens last

molecule	bond	relaxed length (Å)	length (Å)	force on H, away from its neighbour (eV/Å)	energy above the relaxed shape (eV)
N#C/C=C\CS	C3–H7	1.08	1.30	-4.24	0.56

N#C/C=C\CS

atom	x (Å)	y (Å)	z (Å)	Fx (eV/Å)	Fy (eV/Å)	Fz (eV/Å)
N1	1.47	2.13	1.26	0.03	0.00	0.02
C2	0.59	1.76	0.60	-0.21	0.09	-0.09
C3	-0.50	1.31	-0.20	-2.71	2.56	-0.71
C4	-0.57	0.05	-0.66	-0.20	0.15	-0.07
C5	0.44	-1.00	-0.40	0.02	0.00	0.04
S6	-0.27	-2.35	0.60	0.00	0.00	0.00
H7	-1.44	2.17	-0.45	3.06	-2.81	0.83
H8	-1.44	-0.23	-1.25	0.01	-0.02	0.00
H9	1.33	-0.60	0.09	0.01	0.00	0.00
H10	0.74	-1.49	-1.33	0.00	0.02	0.00
H11	-0.51	-1.60	1.68	0.00	0.00	0.00